Calculated bond dissociation enthalpy by substituent (isolated molecules, 298.15 K, machine-learned potential, ±2 kJ/mol):

| substituent | molecule | product | bond dissociation enthalpy (kJ/mol) |
| --- | --- | --- | --- |
| phenyl | CC(=O)c1nc(-c2ccccc2)c[nH]1 | CC(=O)C1=NC(c2ccccc2)=C[N]1 + [H] | 404.7 |
| fluoro | CC(=O)c1nc(F)c[nH]1 | CC(=O)C1=NC(F)=C[N]1 + [H] | 411.9 |
| aminomethyl | CC(=O)c1nc(CN)c[nH]1 | CC(=O)C1=NC(CN)=C[N]1 + [H] | 418.2 |
| ethyl | CCc1c[nH]c(C(C)=O)n1 | CCC1=C[N]C(C(C)=O)=N1 + [H] | 419.5 |
| isopropyl | CC(=O)c1nc(C(C)C)c[nH]1 | CC(=O)C1=NC(C(C)C)=C[N]1 + [H] | 419.5 |
| methylsulfonyl | CC(=O)c1nc(S(C)(=O)=O)c[nH]1 | CC(=O)C1=NC(S(C)(=O)=O)=C[N]1 + [H] | 439.4 |
| cyano | CC(=O)c1nc(C#N)c[nH]1 | CC(=O)C1=NC(C#N)=C[N]1 + [H] | 440.1 |
| methoxycarbonyl | COC(=O)c1c[nH]c(C(C)=O)n1 | COC(=O)C1=C[N]C(C(C)=O)=N1 + [H] | 440.1 |

| substituent | molecule | product | bond dissociation enthalpy (kJ/mol) |
| --- | --- | --- | --- |
| vinyl | C=CCCCCP(=O)(O)O | C=C[CH]CCCP(=O)(O)O + [H] | 355.7 |
| methoxycarbonyl | COC(=O)CCCCP(=O)(O)O | COC(=O)[CH]CCCP(=O)(O)O + [H] | 376.4 |
| formyl | O=CCCCCP(=O)(O)O | O=C[CH]CCCP(=O)(O)O + [H] | 378.4 |
| cyclopropyl | O=P(O)(O)CCCCC1CC1 | O=P(O)(O)CCC[CH]C1CC1 + [H] | 401.3 |
| aminomethyl | NCCCCCP(=O)(O)O | NC[CH]CCCP(=O)(O)O + [H] | 410.9 |
| methyl | CCCCCP(=O)(O)O | C[CH]CCCP(=O)(O)O + [H] | 412.1 |
| fluoro | O=P(O)(O)CCCCF | O=P(O)(O)CCC[CH]F + [H] | 417.7 |
| H | CCCCP(=O)(O)O | [CH2]CCCP(=O)(O)O + [H] | 423.1 |

| substituent | molecule | product | bond dissociation enthalpy (kJ/mol) |
| --- | --- | --- | --- |
| vinyl | C=CCC(C=C)OC(C)=O | C=C[CH]CC=C + CC([O])=O | 316.3 |
| cyano | C=CCC(C#N)OC(C)=O | C=CC[CH]C#N + CC([O])=O | 326.6 |
| 4-aminophenyl | C=CCC(OC(C)=O)c1ccc(N)cc1 | C=CC[CH]c1ccc(N)cc1 + CC([O])=O | 326.8 |
| H | C=CCCOC(C)=O | [CH2]CC=C + CC([O])=O | 373.7 |
| methyl | C=CCC(C)OC(C)=O | C=CC[CH]C + CC([O])=O | 379.1 |
| ethyl | C=CCC(CC)OC(C)=O | C=CC[CH]CC + CC([O])=O | 381.3 |
| fluoro | C=CCC(F)OC(C)=O | C=CC[CH]F + CC([O])=O | 397.8 |